**Calculated enthalpies of isomers of C7H9ClO (isolated molecules, 298.15 K, ±0.008 eV)**

| isomer | relative enthalpy (eV) |
| --- | --- |
| C=C(C)[C@@H](C=O)/C=C/Cl | 0.058 |
| C=C(C)[C@@H](C=O)/C=C\Cl | 0.000 |